Electron affinities of radicals (calculated, gas phase, 298.15 K, ±3 kJ/mol)

radical,anion,electron affinity (kJ/mol)
[S]C1CCN(C2CC2)C1,[S-]C1CCN(C2CC2)C1,211.1
O=C([N]CBr)c1cccc([N+](=O)[O-])c1,O=C([N-]CBr)c1cccc([N+](=O)[O-])c1,377.5
[O]P(=O)(O)OP(=O)(O)OCc1ccncc1,O=P([O-])(O)OP(=O)(O)OCc1ccncc1,532.7
[O]P(=O)(OCc1ccncc1)OP(=O)(O)O,O=P(O)(O)OP(=O)([O-])OCc1ccncc1,543.5